Conformers, computed (isolated molecules, atoms numbered as in the SMILES, hydrogens last, ±0.004 eV):

CC(=O)/C=C\CS(C)(=O)=O

{"conformer": "1", "shape": "C1-C2-C4-C5 -160°; C4-C5-C6-S7 -108°; C5-C6-S7-C8 69°", "delta_e_ev": 0.000}
{"conformer": "2", "shape": "C1-C2-C4-C5 154°; C4-C5-C6-S7 -101°; C5-C6-S7-C8 178°", "delta_e_ev": 0.094}
{"conformer": "3", "shape": "C1-C2-C4-C5 -164°; C4-C5-C6-S7 140°; C5-C6-S7-C8 178°", "delta_e_ev": 0.098}

CN(C)[C@@]1(C(F)(F)F)SCNC[C@@]1(C(=O)O)C(C)(C)CC(C)(C)C

{"conformer": "1", "shape": "C1-N2-C4-C5 -91°; N2-C4-C5-F6 47°; C12-C13-C14-O15 175°; C13-C14-O16-H36 -180°; C12-C13-C17-C18 -44°; N2 on C4 equatorial; C5 on C4 axial; C14 on C13 equatorial; C17 on C13 axial", "delta_e_ev": 0.000}
{"conformer": "2", "shape": "C1-N2-C4-C5 -91°; N2-C4-C5-F6 46°; C12-C13-C14-O15 171°; C13-C14-O16-H36 -180°; C12-C13-C17-C18 69°; N2 on C4 equatorial; C5 on C4 axial; C14 on C13 equatorial; C17 on C13 axial", "delta_e_ev": 0.028}
{"conformer": "3", "shape": "C1-N2-C4-C5 -93°; N2-C4-C5-F6 47°; C12-C13-C14-O15 4°; C13-C14-O16-H36 179°; C12-C13-C17-C18 -158°; N2 on C4 equatorial; C5 on C4 axial; C14 on C13 equatorial; C17 on C13 axial", "delta_e_ev": 0.075}
{"conformer": "4", "shape": "C1-N2-C4-C5 44°; N2-C4-C5-F6 -70°; C12-C13-C14-O15 167°; C13-C14-O16-H36 -178°; C12-C13-C17-C18 -157°; N2 on C4 equatorial; C5 on C4 axial; C14 on C13 equatorial; C17 on C13 axial", "delta_e_ev": 0.108}
{"conformer": "5", "shape": "C1-N2-C4-C5 -134°; N2-C4-C5-F6 -69°; C12-C13-C14-O15 21°; C13-C14-O16-H36 -1°; C12-C13-C17-C18 73°; N2 on C4 equatorial; C5 on C4 axial; C14 on C13 equatorial; C17 on C13 axial; hydrogen bond O16-H···N2 1.82 Å", "delta_e_ev": 0.221}

CN(C)[C@@]1(C(F)(F)F)SCNC[C@]1(C(=O)O)C(C)(C)CC(C)(C)C

{"conformer": "1", "shape": "C1-N2-C4-C5 8°; N2-C4-C5-F6 55°; C12-C13-C14-O15 -179°; C13-C14-O16-H36 -175°; C12-C13-C17-C18 -41°; N2 on C4 equatorial; C5 on C4 axial; C14 on C13 axial; C17 on C13 equatorial", "delta_e_ev": 0.000}
{"conformer": "2", "shape": "C1-N2-C4-C5 -144°; N2-C4-C5-F6 -180°; C12-C13-C14-O15 -154°; C13-C14-O16-H36 4°; C12-C13-C17-C18 -47°; N2 on C4 equatorial; C5 on C4 axial; C14 on C13 axial; C17 on C13 equatorial; hydrogen bond O16-H···N11 1.68 Å", "delta_e_ev": 0.016}
{"conformer": "3", "shape": "C1-N2-C4-C5 -130°; N2-C4-C5-F6 -65°; C12-C13-C14-O15 -5°; C13-C14-O16-H36 176°; C12-C13-C17-C18 -166°; N2 on C4 equatorial; C5 on C4 axial; C14 on C13 axial; C17 on C13 equatorial; hydrogen bond N11-H···O15 2.09 Å", "delta_e_ev": 0.097}
{"conformer": "4", "shape": "C1-N2-C4-C5 -4°; N2-C4-C5-F6 178°; C12-C13-C14-O15 -152°; C13-C14-O16-H36 -2°; C12-C13-C17-C18 -42°; N2 on C4 equatorial; C5 on C4 axial; C14 on C13 axial; C17 on C13 equatorial; hydrogen bond O16-H···N11 1.67 Å", "delta_e_ev": 0.129}

O=C(Nc1cc[nH]c1)n1ccnc1

{"conformer": "1", "shape": "O1-C2-N3-C4 0°; C2-N3-C4-C5 179°; O1-C2-N9-C10 -179°", "delta_e_ev": 0.000}
{"conformer": "2", "shape": "O1-C2-N3-C4 0°; C2-N3-C4-C5 179°; O1-C2-N9-C10 1°", "delta_e_ev": 0.006}
{"conformer": "3", "shape": "O1-C2-N3-C4 1°; C2-N3-C4-C5 0°; O1-C2-N9-C10 -179°", "delta_e_ev": 0.082}
{"conformer": "4", "shape": "O1-C2-N3-C4 0°; C2-N3-C4-C5 0°; O1-C2-N9-C10 0°", "delta_e_ev": 0.086}
{"conformer": "5", "shape": "O1-C2-N3-C4 157°; C2-N3-C4-C5 127°; O1-C2-N9-C10 -17°", "delta_e_ev": 0.114}